Computed tautomeric equilibria (gas phase, 298.15 K, ±0.6 kcal/mol):

tautomer A: tautomer B | ΔH (A to B) (kcal/mol) | ΔG (A to B) (kcal/mol)
CCc1cc(SC)[nH]n1: CCc1cc(SC)n[nH]1 | -0.2 | 0.0
C#CC(O)=C(O)OCS: C#CC(O)C(=O)OCS | -19.4 | -19.2
C#CC(=O)C(O)OCS: C#CC(O)C(=O)OCS | -12.6 | -12.5
C=C(O)NC1CCCC(S(C)(=O)=O)N1: CC(=O)NC1CCCC(S(C)(=O)=O)N1 | -24.6 | -24.9
CC(O)=NC1CCCC(S(C)(=O)=O)N1: CC(=O)NC1CCCC(S(C)(=O)=O)N1 | -14.2 | -14.8
CC(O)=C(C)CCc1ccccc1: CC(=O)C(C)CCc1ccccc1 | -10.2 | -10.3
C=C(O)C(C)CCc1ccccc1: CC(=O)C(C)CCc1ccccc1 | -12.0 | -12.1